Calculated positions (Å), relaxed molecules. Atoms in the order of the SMILES, hydrogens last

**N#Cc1ccc([C@@H](O)C(=O)Cc2ccco2)cc1**

atom	x (Å)	y (Å)	z (Å)
N1	1.938	5.378	1.209
C2	1.683	4.348	0.744
C3	1.363	3.071	0.176
C4	2.380	2.252	-0.320
C5	2.063	1.016	-0.862
C6	0.737	0.585	-0.909
C7	0.423	-0.781	-1.478
O8	1.032	-0.961	-2.724
C9	0.916	-1.865	-0.514
O10	1.749	-2.655	-0.897
C11	0.367	-1.900	0.898
C12	-1.112	-1.790	0.949
C13	-1.971	-0.947	1.575
C14	-3.290	-1.368	1.203
C15	-3.127	-2.427	0.377
O16	-1.804	-2.702	0.209
C17	-0.271	1.410	-0.422
C18	0.033	2.651	0.120
H19	3.406	2.589	-0.280
H20	2.843	0.384	-1.264
H21	-0.665	-0.885	-1.565
H22	1.577	-1.757	-2.638
H23	0.718	-2.824	1.355
H24	0.794	-1.061	1.449
H25	-1.699	-0.131	2.219
H26	-4.227	-0.939	1.510
H27	-3.808	-3.071	-0.147
H28	-1.301	1.081	-0.468
H29	-0.747	3.298	0.493

Double bond: C9=O10
Triple bond: N1#C2
Aromatic bonds: C3:C4, C3:C18, C4:C5, C5:C6, C6:C17, C12:C13, C12:O16, C13:C14, C14:C15, C15:O16, C17:C18

**O=C(O)CCC(=O)/N=C\C1CC1**

atom	x (Å)	y (Å)	z (Å)
O1	-1.799	-0.368	1.021
C2	-2.641	-0.185	0.178
O3	-3.879	0.247	0.474
C4	-2.475	-0.434	-1.295
C5	-1.025	-0.672	-1.660
C6	-0.194	0.575	-1.453
O7	-0.680	1.662	-1.238
N8	1.179	0.383	-1.644
C9	1.961	0.267	-0.648
C10	1.595	0.262	0.774
C11	2.430	-0.605	1.691
C12	2.584	0.875	1.742
H13	-3.904	0.370	1.431
H14	-2.880	0.423	-1.828
H15	-3.090	-1.297	-1.550
H16	-0.594	-1.476	-1.063
H17	-0.930	-0.967	-2.705
H18	3.022	0.145	-0.867
H19	0.545	0.357	1.007
H20	1.905	-1.097	2.494
H21	3.224	-1.182	1.239
H22	3.479	1.307	1.321
H23	2.164	1.409	2.579

Double bonds: O1=C2, C6=O7, N8=C9

**COCC(OC)(OC)C(C)C**

atom	x (Å)	y (Å)	z (Å)
C1	2.162	-2.103	1.335
O2	1.505	-1.287	0.394
C3	0.289	-0.808	0.910
C4	-0.458	0.021	-0.133
O5	-0.570	-0.631	-1.369
C6	-1.043	-1.965	-1.313
O7	-1.730	0.156	0.486
C8	-2.693	0.891	-0.245
C9	0.163	1.388	-0.453
C10	1.532	1.293	-1.119
C11	0.225	2.289	0.775
H12	1.557	-2.980	1.585
H13	2.374	-1.552	2.258
H14	3.097	-2.427	0.889
H15	-0.359	-1.640	1.209
H16	0.454	-0.192	1.800
H17	-0.276	-2.635	-0.921
H18	-1.273	-2.249	-2.336
H19	-1.946	-2.042	-0.706
H20	-2.513	1.966	-0.184
H21	-3.654	0.669	0.210
H22	-2.709	0.589	-1.293
H23	-0.518	1.837	-1.180
H24	2.279	0.914	-0.426
H25	1.506	0.634	-1.983
H26	1.840	2.286	-1.446
H27	0.992	1.946	1.471
H28	-0.724	2.325	1.308
H29	0.492	3.302	0.475